**Geometry, calculated (isolated molecules, Å, at the energy minimum)**

C[Si](C)(C)[C@]1(C(=O)O)C[C@H](C#C[C@@H]2CCCCO2)CN1, C15H25NO3Si:

45
C15H25NO3Si
C -2.270 -0.428 -3.352
Si -1.846 0.188 -1.646
C -3.122 1.393 -1.033
C -0.139 0.949 -1.630
C -1.799 -1.297 -0.437
C -3.072 -2.091 -0.696
O -4.156 -1.756 -0.293
O -2.902 -3.168 -1.473
C -1.724 -0.854 1.050
C -0.611 -1.737 1.672
C 0.631 -0.996 1.893
C 1.678 -0.415 2.062
C 2.951 0.289 2.305
C 2.731 1.770 2.608
C 2.235 2.499 1.365
C 3.177 2.228 0.197
C 3.387 0.734 0.024
O 3.855 0.126 1.220
C -0.406 -2.836 0.613
N -0.646 -2.188 -0.681
H -1.559 -1.183 -3.692
H -2.251 0.395 -4.069
H -3.266 -0.872 -3.374
H -2.839 1.831 -0.075
H -4.082 0.893 -0.905
H -3.248 2.207 -1.748
H 0.203 1.140 -0.611
H -0.152 1.903 -2.160
H 0.601 0.316 -2.123
H -1.935 -3.220 -1.615
H -1.467 0.198 1.157
H -2.688 -1.011 1.531
H -0.938 -2.165 2.619
H 3.446 -0.190 3.150
H 3.690 2.185 2.923
H 2.028 1.872 3.435
H 2.157 3.569 1.559
H 1.230 2.144 1.120
H 4.143 2.700 0.386
H 2.780 2.646 -0.731
H 4.147 0.522 -0.725
H 2.452 0.255 -0.286
H -1.160 -3.614 0.748
H 0.581 -3.288 0.648
H 0.173 -1.644 -0.929

Rotational constants (GHz): 0.544, 0.187, 0.165

C=C(CO/C=C/CCl)c1ccc(OC)cc1, C13H15ClO2:

31
C13H15ClO2
C 0.777 1.622 -2.662
C 0.601 1.009 -1.485
C 1.750 0.244 -0.895
O 1.526 -1.153 -1.102
C 2.462 -1.977 -0.592
C 3.583 -1.648 0.060
C 4.500 -2.707 0.543
Cl 4.550 -2.764 2.348
C -0.666 1.053 -0.727
C -0.976 0.077 0.218
C -2.172 0.105 0.935
C -3.082 1.131 0.714
O -4.272 1.260 1.357
C -4.594 0.262 2.306
C -2.784 2.127 -0.221
C -1.597 2.085 -0.923
H 1.732 1.580 -3.166
H -0.019 2.161 -3.154
H 2.685 0.529 -1.383
H 1.840 0.433 0.178
H 2.204 -3.012 -0.779
H 3.851 -0.622 0.266
H 4.185 -3.693 0.215
H 5.529 -2.538 0.240
H -0.291 -0.740 0.390
H -2.373 -0.676 1.651
H -5.564 0.533 2.708
H -4.656 -0.722 1.837
H -3.860 0.233 3.112
H -3.494 2.928 -0.369
H -1.374 2.881 -1.620

Rotational constants (GHz): 0.710, 0.178, 0.148

C=C(CO/C=C\CCl)c1ccc(OC)cc1, C13H15ClO2:

31
C13H15ClO2
C -2.818 1.230 1.594
C -1.701 1.316 0.860
C -1.585 2.409 -0.170
O -1.110 1.932 -1.427
C -1.932 1.014 -2.007
C -1.457 0.000 -2.729
C -0.006 -0.272 -2.884
Cl 0.406 -1.896 -2.224
C -0.558 0.394 1.015
C 0.735 0.777 0.668
C 1.818 -0.088 0.810
C 1.609 -1.372 1.300
O 2.584 -2.303 1.458
C 3.881 -1.948 1.018
C 0.318 -1.777 1.648
C -0.743 -0.908 1.499
H -3.649 1.899 1.418
H -2.920 0.511 2.394
H -2.555 2.897 -0.298
H -0.861 3.162 0.134
H -2.995 1.180 -1.870
H -2.161 -0.660 -3.213
H 0.304 -0.295 -3.925
H 0.590 0.447 -2.333
H 0.918 1.767 0.273
H 2.803 0.249 0.526
H 4.274 -1.105 1.587
H 3.878 -1.702 -0.045
H 4.503 -2.820 1.187
H 0.170 -2.787 2.002
H -1.741 -1.253 1.732

Rotational constants (GHz): 0.620, 0.379, 0.282